**Calculated conformers (isolated molecules, atoms numbered as in the SMILES, hydrogens last, ±0.4 kJ/mol)**

**NCC/C=C\C(=O)CBr**

conformer: shape | ΔE (kJ/mol)
1: H10-N1-C2-C3 64°; N1-C2-C3-C4 -64°; C2-C3-C4-C5 99°; C4-C5-C6-O7 -13°; C5-C6-C8-Br9 69° | 0.00
2: H10-N1-C2-C3 -175°; N1-C2-C3-C4 62°; C2-C3-C4-C5 166°; C4-C5-C6-O7 7°; C5-C6-C8-Br9 62° | 1.40
3: H10-N1-C2-C3 171°; N1-C2-C3-C4 59°; C2-C3-C4-C5 -103°; C4-C5-C6-O7 13°; C5-C6-C8-Br9 63° | 1.56
4: H10-N1-C2-C3 -67°; N1-C2-C3-C4 180°; C2-C3-C4-C5 -89°; C4-C5-C6-O7 14°; C5-C6-C8-Br9 61° | 2.20
5: H10-N1-C2-C3 -72°; N1-C2-C3-C4 64°; C2-C3-C4-C5 -97°; C4-C5-C6-O7 169°; C5-C6-C8-Br9 -72° | 4.46

**O=C(Oc1cccc(CO)c1)c1ccc[nH]1**

1: O1-C2-O3-C4 -1°; C2-O3-C4-C5 118°; C7-C8-C9-O10 138°; C8-C9-O10-H22 -57°; O1-C2-C12-C13 179° | 0.00
2: O1-C2-O3-C4 -1°; C2-O3-C4-C5 -57°; C7-C8-C9-O10 -135°; C8-C9-O10-H22 56°; O1-C2-C12-C13 -180° | 0.00
3: O1-C2-O3-C4 0°; C2-O3-C4-C5 -62°; C7-C8-C9-O10 43°; C8-C9-O10-H22 56°; O1-C2-C12-C13 -180° | 0.13
4: O1-C2-O3-C4 1°; C2-O3-C4-C5 58°; C7-C8-C9-O10 169°; C8-C9-O10-H22 174°; O1-C2-C12-C13 0° | 7.63

**C#CCCCCN=[N+]=[N-]**

1: C2-C3-C4-C5 -55°; C3-C4-C5-C6 -53°; C4-C5-C6-N7 -53°; C5-C6-N7-N8 -59° | 0.00
2: C2-C3-C4-C5 -56°; C3-C4-C5-C6 -57°; C4-C5-C6-N7 -56°; C5-C6-N7-N8 -178° | 0.80
3: C2-C3-C4-C5 62°; C3-C4-C5-C6 180°; C4-C5-C6-N7 -61°; C5-C6-N7-N8 -63° | 0.82
4: C2-C3-C4-C5 -63°; C3-C4-C5-C6 179°; C4-C5-C6-N7 62°; C5-C6-N7-N8 -178° | 0.90
5: C2-C3-C4-C5 -178°; C3-C4-C5-C6 -180°; C4-C5-C6-N7 65°; C5-C6-N7-N8 -177° | 3.29